Bond strengths of CON1CCOC(C(=O)O)C1 (computed, isolated molecules, 298.15 K, some bonds left out, ±0.5 kcal/mol)

bond: radicals formed; bond dissociation enthalpy (kcal/mol)
O-H: CON1CCOC(C([O])=O)C1 + [H]; 110.8
C-O: CON1CCOC([C]=O)C1 + [OH]; 110.0
C-H: CON1C[CH]OC(C(=O)O)C1 + [H]; 98.4
C-H: CON1[CH]C(C(=O)O)OCC1 + [H]; 97.1
C-H: [CH2]ON1CCOC(C(=O)O)C1 + [H]; 97.1
C-H: CON1[CH]COC(C(=O)O)C1 + [H]; 96.1
C-C: CON1C[CH]OCC1 + O=[C]O; 88.7
C-O: [CH3] + [O]N1CCOC(C(=O)O)C1; 56.4
N-O: C[O] + O=C(O)C1C[N]CCO1; 55.8